Computed bond dissociation enthalpy by substituent (isolated molecules, 298.15 K, from a machine-learned potential, ±2 kJ/mol):

substituent: molecule | product | bond dissociation enthalpy (kJ/mol)
vinyl: C=CC1CCN(CO)C1 | C=CC1[CH]N(CO)CC1 + [H] | 381
ethynyl: C#CC1CCN(CO)C1 | C#CC1[CH]N(CO)CC1 + [H] | 380
methoxy: COC1CCN(CO)C1 | COC1[CH]N(CO)CC1 + [H] | 371
hydroxy: OCN1CCC(O)C1 | OCN1[CH]C(O)CC1 + [H] | 382
trifluoromethyl: OCN1CCC(C(F)(F)F)C1 | OCN1[CH]C(C(F)(F)F)CC1 + [H] | 377
benzyl: OCN1CCC(Cc2ccccc2)C1 | OCN1[CH]C(Cc2ccccc2)CC1 + [H] | 380
acetamido: CC(=O)NC1CCN(CO)C1 | CC(=O)NC1[CH]N(CO)CC1 + [H] | 379
tert-butyl: CC(C)(C)C1CCN(CO)C1 | CC(C)(C)C1[CH]N(CO)CC1 + [H] | 377
methylthio: CSC1CCN(CO)C1 | CSC1[CH]N(CO)CC1 + [H] | 376
methoxycarbonyl: COC(=O)C1CCN(CO)C1 | COC(=O)C1[CH]N(CO)CC1 + [H] | 377
bromo: OCN1CCC(Br)C1 | OCN1[CH]C(Br)CC1 + [H] | 346
methyl: CC1CCN(CO)C1 | CC1[CH]N(CO)CC1 + [H] | 378
hydroxymethyl: OCC1CCN(CO)C1 | OCC1[CH]N(CO)CC1 + [H] | 385
carbamoyl: NC(=O)C1CCN(CO)C1 | NC(=O)C1[CH]N(CO)CC1 + [H] | 385
cyclopropyl: OCN1CCC(C2CC2)C1 | OCN1[CH]C(C2CC2)CC1 + [H] | 377
aminomethyl: NCC1CCN(CO)C1 | NCC1[CH]N(CO)CC1 + [H] | 380
mercapto: OCN1CCC(S)C1 | OCN1[CH]C(S)CC1 + [H] | 368
formyl: O=CC1CCN(CO)C1 | O=CC1[CH]N(CO)CC1 + [H] | 376
isopropyl: CC(C)C1CCN(CO)C1 | CC(C)C1[CH]N(CO)CC1 + [H] | 380
nitro: O=[N+]([O-])C1CCN(CO)C1 | O=[N+]([O-])C1[CH]N(CO)CC1 + [H] | 369

acetoxy: CC(=O)OCNC(=O)COC(C)=O | CC(=O)OCN[C]=O + [CH2]OC(C)=O | 364
formyl: CC(=O)OCNC(=O)CC=O | CC(=O)OCN[C]=O + [CH2]C=O | 336
methoxycarbonyl: COC(=O)CC(=O)NCOC(C)=O | [CH2]C(=O)OC + CC(=O)OCN[C]=O | 353
4-fluorophenyl: CC(=O)OCNC(=O)Cc1ccc(F)cc1 | CC(=O)OCN[C]=O + [CH2]c1ccc(F)cc1 | 322
phenyl: CC(=O)OCNC(=O)Cc1ccccc1 | CC(=O)OCN[C]=O + [CH2]c1ccccc1 | 323
nitro: CC(=O)OCNC(=O)C[N+](=O)[O-] | CC(=O)OCN[C]=O + [CH2][N+](=O)[O-] | 356
acetamido: CC(=O)NCC(=O)NCOC(C)=O | [CH2]NC(C)=O + CC(=O)OCN[C]=O | 348
hydroxy: CC(=O)OCNC(=O)CO | CC(=O)OCN[C]=O + [CH2]O | 362
amino: CC(=O)OCNC(=O)CN | CC(=O)OCN[C]=O + [CH2]N | 346
cyano: CC(=O)OCNC(=O)CC#N | CC(=O)OCN[C]=O + [CH2]C#N | 334
vinyl: C=CCC(=O)NCOC(C)=O | [CH2]C=C + CC(=O)OCN[C]=O | 307
ethyl: CCCC(=O)NCOC(C)=O | [CH2]CC + CC(=O)OCN[C]=O | 372
aminomethyl: CC(=O)OCNC(=O)CCN | CC(=O)OCN[C]=O + [CH2]CN | 381
carbamoyl: CC(=O)OCNC(=O)CC(N)=O | CC(=O)OCN[C]=O + [CH2]C(N)=O | 364
methylsulfonyl: CC(=O)OCNC(=O)CS(C)(=O)=O | CC(=O)OCN[C]=O + [CH2]S(C)(=O)=O | 384
acetyl: CC(=O)CC(=O)NCOC(C)=O | [CH2]C(C)=O + CC(=O)OCN[C]=O | 345
carboxy: CC(=O)OCNC(=O)CC(=O)O | CC(=O)OCN[C]=O + [CH2]C(=O)O | 352
methylthio: CSCC(=O)NCOC(C)=O | [CH2]SC + CC(=O)OCN[C]=O | 335
propynyl: CC#CCC(=O)NCOC(C)=O | [CH2]C#CC + CC(=O)OCN[C]=O | 327
methylsulfonyloxy: CC(=O)OCNC(=O)COS(C)(=O)=O | CC(=O)OCN[C]=O + [CH2]OS(C)(=O)=O | 374

isopropyl: COCCO[SiH2]C(C)C | COC[CH]O[SiH2]C(C)C + [H] | 402
oxiranyl: COCCO[SiH2]C1CO1 | COC[CH]O[SiH2]C1CO1 + [H] | 400
H: COCCO[SiH3] | COC[CH]O[SiH3] + [H] | 402
allyl: C=CC[SiH2]OCCOC | C=CC[SiH2]O[CH]COC + [H] | 403
dimethylamino: COCCO[SiH2]N(C)C | COC[CH]O[SiH2]N(C)C + [H] | 402
carboxy: COCCO[SiH2]C(=O)O | COC[CH]O[SiH2]C(=O)O + [H] | 406
propynyl: CC#C[SiH2]OCCOC | CC#C[SiH2]O[CH]COC + [H] | 400
methylsulfonyl: COCCO[SiH2]S(C)(=O)=O | COC[CH]O[SiH2]S(C)(=O)=O + [H] | 407
hydroxy: COCCO[SiH2]O | COC[CH]O[SiH2]O + [H] | 400